Computed positions (nm), a relaxed molecule. Atoms in no particular order

20
C7H9ClF2O
C -0.0550 0.0442 -0.0610
Cl 0.1979 0.3091 -0.1196
H 0.1720 -0.1583 0.2144
H 0.3098 -0.1778 0.0166
H -0.0309 0.2809 -0.1677
F -0.2951 -0.0935 -0.0640
C 0.0267 0.2769 -0.0758
H 0.1709 -0.1233 -0.0928
H -0.1054 0.0560 -0.1562
C -0.0709 -0.0898 0.0047
H -0.0029 0.3585 -0.0104
F -0.2325 -0.2416 0.0834
H 0.0665 0.1324 0.0855
O 0.0014 -0.1027 0.1252
C 0.0146 0.1449 -0.0086
C 0.2071 -0.1470 0.0061
H -0.2481 -0.0477 0.1247
C -0.2156 -0.1134 0.0443
C 0.1327 -0.1379 0.1159
H -0.0433 -0.1699 -0.0646

SMILES: C=CO[C@H](/C=C/CCl)C(F)F